## Enthalpies of homolysis of O=C(C[N+](=O)[O-])NCF (computed, isolated molecules, 298.15 K, ±0.5 kcal/mol)

bond: radicals formed | enthalpy of homolysis (kcal/mol)
C-C: O=[C]NCF + [CH2][N+](=O)[O-] | 85.3
C-N: O=[C]C[N+](=O)[O-] + [NH]CF | 98.1
C-N: [NH]C(=O)C[N+](=O)[O-] + [CH2]F | 103.1
C-F: [CH2]NC(=O)C[N+](=O)[O-] + [F] | 108.4
C-H: O=C([CH][N+](=O)[O-])NCF + [H] | 96.3
N-H: O=C(C[N+](=O)[O-])[N]CF + [H] | 111.2
C-H: O=C(C[N+](=O)[O-])N[CH]F + [H] | 99.4
C-N: [CH2]C(=O)NCF + O=[N+][O-] | 54.2